Geometry, calculated (gas phase, Å, at the energy minimum):

C/N=C(\CC=O)c1ccc(N)cc1, C10H12N2O

25
C/N=C(\CC=O)c1ccc(N)cc1
H -3.7811 0.5332 0.7547
C 2.2444 -0.2888 -1.1272
N 4.4020 0.4021 -0.2695
C 0.2482 -0.0476 0.2276
O -1.9931 -0.5240 -2.9194
C 3.0229 0.2890 -0.1257
H 2.7096 -0.6081 -2.0506
C -1.2106 -0.1925 0.4294
H 0.3092 -0.8984 -1.7561
N -1.7566 0.4148 1.4124
C 1.0363 0.5363 1.2268
H -3.4446 -0.7307 1.9457
H 2.9918 1.1393 1.8484
H 0.5538 0.8604 2.1371
H -3.4748 0.9602 2.4369
H 4.7273 0.4223 -1.2209
C 2.3976 0.6971 1.0591
C -1.9678 -1.0460 -0.5744
C -2.3267 -0.2366 -1.7965
H -1.3845 -1.9083 -0.8862
H -2.8962 -1.3957 -0.1225
C 0.8780 -0.4587 -0.9489
C -3.1862 0.2854 1.6364
H 4.8263 1.1235 0.2879
H -2.9252 0.6716 -1.6045

Rotational constants (GHz): 1.376, 0.485, 0.370

C/N=C(\CCC#N)C(=O)OC, C7H10N2O2

21
C/N=C(\CCC#N)C(=O)OC
O -0.4552 -2.1678 0.7407
O -1.7647 -0.4106 1.2166
H -0.6344 3.1955 0.2574
H -1.7192 1.2104 -0.6646
H -0.3251 1.6210 -1.6645
H 1.3600 0.9080 -2.3387
H -0.7117 -3.8803 1.7646
C 1.7418 -0.0414 -1.9629
H 2.7081 0.1414 -1.4952
C -1.1684 -2.8984 1.7455
C -0.0966 -0.1452 -0.4626
H -1.0701 -2.4071 2.7096
C -0.1751 2.2194 0.4060
H 1.9023 -0.7235 -2.7949
C 1.2787 2.3866 0.4054
C -0.6325 1.2477 -0.6917
N 2.4294 2.4918 0.3695
H -2.2214 -2.9664 1.4856
N 0.9075 -0.7145 -0.9912
H -0.4887 1.8506 1.3812
C -0.8646 -0.9171 0.5843

Rotational constants (GHz): 1.727, 0.718, 0.610

C/N=C(/CCC#N)C(C)(C)C, C9H16N2

27
C/N=C(/CCC#N)C(C)(C)C
C 1.2519 1.9107 0.0018
C 0.4960 0.7593 -0.6743
H 1.8293 0.6822 -2.3732
H -1.2924 1.9961 -0.8952
H -0.1569 2.0773 -2.2372
C -1.4949 -0.7138 0.1066
C -3.3271 -2.1801 0.8338
H -1.3023 -2.6067 1.1316
H 0.6511 2.3570 0.7951
H 2.2454 -0.4836 -1.1150
C -0.6153 1.4050 -1.5120
H -1.5586 -1.1451 -0.8954
H -1.2011 0.6752 -2.0670
C -0.0757 -0.2406 0.3502
H 1.4522 2.6845 -0.7401
H 2.5644 -0.3554 0.9099
H -1.9299 -1.3255 2.1336
N -4.4049 -2.5117 0.5774
H 2.2255 -1.3370 2.3362
N 0.5047 -0.7639 1.3554
C 1.8771 -0.4953 1.7426
H 1.9176 0.3916 2.3755
C -1.9627 -1.7424 1.1296
C 1.4170 -0.0055 -1.6334
H -2.1773 0.1370 0.1052
H 2.2045 1.6100 0.4244
H 0.8622 -0.7790 -2.1661

Rotational constants (GHz): 1.738, 0.605, 0.502

C/N=C(\CCC#N)C(C)(C)C, C9H16N2

27
C/N=C(\CCC#N)C(C)(C)C
H 1.1861 -3.0795 0.6337
C -1.0044 -0.3933 -2.3065
C -0.7212 0.4223 -1.0512
H 1.2489 1.0549 -1.7265
C 0.2663 0.2213 1.3413
H 0.3605 -2.1988 1.9314
H -0.1454 -0.2718 2.2209
H -0.0661 2.1330 -2.1877
H -0.1029 -0.8878 -2.6642
N -0.2072 -1.7308 -0.1015
H 2.1813 -0.8045 1.4130
H -2.7799 0.3407 -0.3653
H 2.2294 0.7339 0.5720
C -0.2089 -0.4698 0.0747
C 0.3144 1.5019 -1.3843
H -1.8782 1.7100 0.2958
H -0.0825 1.2506 1.3677
C 1.7992 0.2151 1.4278
C 0.2367 -2.6375 0.9388
H -1.3758 0.2698 -3.0890
C 2.2679 0.8687 2.6494
H -0.4821 -3.4513 1.0087
N 2.6080 1.3903 3.6235
H 0.5287 2.1508 -0.5347
H -2.4039 1.7344 -1.3833
C -2.0221 1.0912 -0.5899
H -1.7470 -1.1640 -2.1147

Rotational constants (GHz): 1.557, 0.674, 0.543

C/N=C(/CCC#N)c1ccc(N)cc1, C11H13N3

27
C/N=C(/CCC#N)c1ccc(N)cc1
C -1.6056 1.8543 -1.2548
C -0.2894 0.1766 -0.1017
H -3.0385 2.1952 -3.3780
C -0.6995 1.5007 -0.2660
C 1.9982 0.5953 0.9106
C -0.6450 -1.8570 1.9554
N 0.5828 -1.0949 1.8309
N 4.0069 -2.2415 0.9156
C -0.7991 -0.7816 -0.9794
C 3.5855 -1.2515 1.3388
H 2.3617 0.6402 -0.1173
H 1.7887 1.6265 1.2053
N -3.0591 1.2315 -3.0907
H 3.9132 0.7216 1.8943
H -0.4750 -2.8635 1.5719
H -1.5007 -1.4214 1.4370
H -1.9237 2.8842 -1.3528
H -0.4813 -1.8114 -0.8874
C 0.7065 -0.1921 0.9417
H -3.1010 0.6084 -3.8793
H -0.3207 2.2688 0.3952
H 2.6713 -0.1274 2.8276
C -2.1117 0.8903 -2.1291
H -2.0718 -1.1932 -2.6522
C 3.0751 0.0287 1.8300
H -0.8747 -1.9530 3.0146
C -1.6930 -0.4340 -1.9803

Rotational constants (GHz): 1.480, 0.339, 0.325